Computed vibrations of CSc1cscc1C(C)C, C8H12S2 (gas phase, harmonic)

Vibrational wavenumbers, cm⁻¹: 2, 74, 114, 128, 154, 174, 238, 239, 268, 277, 349, 375, 425, 502, 519, 564, 685, 714, 730, 747, 814, 880, 881, 903, 936, 974, 976, 992, 1023, 1100, 1144, 1155, 1193, 1216, 1319, 1350, 1364, 1402, 1420, 1422, 1444, 1473, 1490, 1492, 1497, 1509, 1513, 1555, 3029, 3031, 3046, 3048, 3102, 3108, 3112, 3119, 3139, 3147, 3235, 3254
Zero-point energy: 4.902 eV
Entropy at 298.15 K (vibrations below 60 cm^-1 counted as 60): 444.3 J/(mol K)
Rotational constants (GHz): 1.015, 0.946, 0.586